Pyramid cut from copper, Cu40, heated, 1.5 ps at each temperature, calculated

temperature (K)	bonds left from before heating	pieces	outcome
300	99%	1	holds its shape
700	97%	1	holds its shape
1100	96%	1	bends but holds
1600	76%	1	rearranges
2200	46%	1	loses its order